## Computed electron affinities of radicals (isolated molecules, 298.15 K, machine-learned potential, ±0.019 eV)

radical: anion, electron affinity (eV)
O=C(O)C(=O)[CH]Cl: O=C(O)C(=O)[CH-]Cl, 3.095